Calculated isomers of C9H11NO2 (isolated molecules, 298.15 K, ±2 kJ/mol)

isomer: ΔH relative to the lowest isomer listed (kJ/mol)
NC(=O)C[C@@H](O)c1ccccc1: 0
C=CC[C@@H](O)/C=C/C(=O)CC#N: 219
N[C@@H](CC=O)Oc1ccccc1: 116
N[C@@H](C=O)COc1ccccc1: 138
CC[C@@](O)(C#N)Cc1ccco1: 147
C#CCC[C@@](O)(C#N)CC(C)=O: 256
CC#CC[C@@](N)(O)c1ccco1: 267
Nc1ccc([C@@H](O)CC=O)cc1: 82
C#CC[C@@](N)(O)Cc1ccco1: 271
CC(=O)[C@@H](O)c1ccc(N)cc1: 52
CC(=O)[C@@H](O)Cc1ccncc1: 79
N[C@@](O)(CC=O)c1ccccc1: 69